# Deprotonation enthalpies (computed, isolated molecules, 298.15 K, ±2 kJ/mol)

## O=[N+]([O-])C1CCC=C1[SiH3]

ion formed	atom	deprotonation enthalpy (kJ/mol)
O=[N+]([O-])[C-]1CCC=C1[SiH3]	C	1418.3

## OB(O)C1=CCCC1c1ccco1

ion formed	atom	deprotonation enthalpy (kJ/mol)
[O-]B(O)C1=CCCC1c1ccco1	O	1480.2

## OB(O)C1C=CCC1

ion formed	atom	deprotonation enthalpy (kJ/mol)
[O-]B(O)C1C=CCC1	O	1489.4

## OB(O)C1CCC=C1C1CO1

ion formed	atom	deprotonation enthalpy (kJ/mol)
[O-]B(O)C1CCC=C1C1CO1	O	1489.8

## OC1=CCCC1

ion formed	atom	deprotonation enthalpy (kJ/mol)
[O-]C1=CCCC1	O	1490.6

## OC1=CCCC1c1ccc(Cl)cc1

ion formed	atom	deprotonation enthalpy (kJ/mol)
[O-]C1=CCCC1c1ccc(Cl)cc1	O	1454.1

## OC1CCC=C1S

ion formed	atom	deprotonation enthalpy (kJ/mol)
OC1CCC=C1[S-]	S	1404.8

## OC1CCC=C1c1ccc(F)cc1

ion formed	atom	deprotonation enthalpy (kJ/mol)
[O-]C1CCC=C1c1ccc(F)cc1	O	1527.1